## Bonds broken and formed (calculated, gas phase, 298.15 K, bond dissociation enthalpies in kcal/mol, machine-learned potential, ±0.6 kcal/mol)

CC(=O)Nc1ccc(NC(C)=O)nn1 + methane (C) -> N-methylacetamide (CNC(C)=O) + CC(=O)Nc1cccnn1; broken N-C in CC(=O)Nc1ccc(NC(C)=O)nn1 112.1, C-H in methane (C) 104.7; formed N-C in N-methylacetamide (CNC(C)=O) 94.3, C-H in CC(=O)Nc1cccnn1 110.0; ΔH 216.8 - 204.3 = 12.5 kcal/mol

CC(=O)Nc1ccc(O)nn1 + water (O) -> methanol (CO) + O=CNc1ccc(O)nn1; broken C-C in CC(=O)Nc1ccc(O)nn1 89.3, O-H in water (O) 118.6; formed C-O in methanol (CO) 91.8, C-H in O=CNc1ccc(O)nn1 94.9; ΔH 207.9 - 186.7 = 21.2 kcal/mol

CC(=O)Nc1ccc([N+](=O)[O-])nn1 + hydrogen ([H][H]) -> methane (C) + O=CNc1ccc([N+](=O)[O-])nn1; broken C-C in CC(=O)Nc1ccc([N+](=O)[O-])nn1 90.5, H-H in hydrogen ([H][H]) 104.1; formed C-H in methane (C) 104.7, C-H in O=CNc1ccc([N+](=O)[O-])nn1 95.6; ΔH 194.6 - 200.3 = -5.7 kcal/mol